Isomers, calculated (gas phase, 298.15 K):

C10H13N3S (±0.2 kcal/mol)

isomer: enthalpy above the lowest of these (kcal/mol)
- CSc1cnnnc1/C=C/C1CCC1: 0.0
- CSc1cnnnc1/C=C\C1CCC1: 0.1

C7H15NO2 (±0.2 kcal/mol)

- CN(C)/C=C/[C@@H](O)CCO: 0.0
- CN(C)/C=C\[C@@H](O)CCO: 2.8

C10H11FO2S (±0.2 kcal/mol)

- CS(=O)(=O)c1cccc(/C=C/CF)c1: 0.0
- CS(=O)(=O)c1cccc(/C=C\CF)c1: 2.0

C7H12O3S (±0.2 kcal/mol)

- CC/C=C/[C@@H](C=O)S(C)(=O)=O: 0.0
- CC/C=C\[C@@H](C=O)S(C)(=O)=O: 0.0

C5H8BrClO (±0.18 kcal/mol)

- ClCC[C@@H](Br)[C@@H]1CO1: 0.0
- ClCC[C@@H](Br)[C@H]1CO1: 1.0

C8H14O2 (±0.2 kcal/mol)

- CC/C=C/C(=O)CCOC: 0.0
- CC/C=C\C(=O)CCOC: 2.2

C14H27N5O2 (±0.9 kcal/mol)

- N[C@@H]1CC[C@@H]2[C@@H](CN(C(=O)O)C3CNCNC3)CCN[C@H]21: 0.0
- CN(C)/C(=N/O)[C@@]1(C)C[C@H]1NC(=O)N[C@H]1CCCC[C@@H]1N: 42.2

C10H13FN2O (±0.6 kcal/mol)

- CC(=O)NC[C@@H](N)c1ccc(F)cc1: 0.0
- CC(=O)NCN(C)c1ccccc1F: 10.6